Geometry and vibrations of CC[C@@H]1C=C[C@H](CCO)C=C1, C10H16O, computed (isolated molecules, Å, at the energy minimum)

Vibrational wavenumbers, cm⁻¹: 40, 67, 100, 138, 160, 222, 244, 272, 305, 344, 390, 430, 464, 472, 554, 589, 652, 728, 742, 787, 822, 859, 892, 916, 928, 961, 978, 999, 1008, 1029, 1057, 1074, 1107, 1113, 1121, 1152, 1190, 1196, 1220, 1238, 1287, 1288, 1304, 1365, 1377, 1382, 1394, 1403, 1417, 1422, 1436, 1447, 1477, 1494, 1503, 1510, 1514, 1679, 1728, 2981, 2983, 3013, 3028, 3031, 3041, 3068, 3079, 3100, 3116, 3119, 3137, 3138, 3158, 3161, 3808
Zero-point energy: 6.568 eV
Entropy at 298.15 K (vibrations below 60 cm^-1 counted as 60): 435.5 J/(mol K)
Rotational constants (GHz): 1.549, 0.897, 0.753

27
CC[C@@H]1C=C[C@H](CCO)C=C1 C10H16O
C -0.837 -1.848 -1.438
C -0.245 -2.585 -0.246
C 0.340 -1.657 0.833
C -0.719 -0.796 1.455
C -0.626 0.527 1.590
C 0.548 1.342 1.134
C 0.096 2.534 0.269
C -0.583 2.152 -1.036
O 0.321 1.655 -2.011
C 1.579 0.489 0.451
C 1.481 -0.835 0.311
H -1.281 -2.548 -2.144
H -1.613 -1.149 -1.124
H -0.077 -1.280 -1.974
H 0.542 -3.263 -0.584
H -1.012 -3.206 0.220
H 0.738 -2.316 1.615
H -1.605 -1.307 1.816
H -1.439 1.071 2.059
H 1.020 1.781 2.022
H 0.957 3.166 0.040
H -0.600 3.136 0.859
H -1.381 1.426 -0.846
H -1.038 3.034 -1.483
H 0.708 0.850 -1.658
H 2.451 1.003 0.062
H 2.278 -1.375 -0.190